One bond to hydrogen stretched or pressed: calculated positions (Å) and forces (meV/Å, ±9); atoms in the order of the SMILES, hydrogens last

| molecule | bond | relaxed length (Å) | length (Å) | force on H, away from its neighbour (meV/Å) | energy above the relaxed shape (meV) |
| --- | --- | --- | --- | --- | --- |
| CC(=O)C[C@@H](O)CC(=O)O | C1–H11 | 1.090 | 1.309 | -3961 | 529 |
| F/C=C/C=C/c1cccs1 | C5–H14 | 1.085 | 1.302 | -4089 | 546 |
| Fc1ccc([SiH2]CCc2ccccc2)cc1 | C3–H17 | 1.080 | 1.297 | -4239 | 562 |
| C=C[C@@H](OC/C=C/C#CC)[N+](=O)[O-] | C1–H15 | 1.079 | 1.188 | -2833 | 170 |
| CC(C)(C)/C=C/C=C/C=C\[N+](=O)[O-] | C10–H28 | 1.076 | 0.990 | 4007 | 158 |
| CC(=O)N/C=C\C(=O)CC1CC1 | C1–H15 | 1.089 | 1.001 | 3770 | 152 |

CC(=O)C[C@@H](O)CC(=O)O

atom x y z Fx Fy Fz
C1 1.096 2.698 1.180 -2188 1665 -1940
C2 1.355 1.352 0.560 -248 113 -124
O3 2.451 1.049 0.132 66 33 25
C4 0.186 0.396 0.501 16 6 33
C5 0.472 -0.827 -0.355 19 -24 -6
O6 1.540 -1.586 0.184 -11 9 -7
C7 -0.708 -1.775 -0.427 -17 -14 -9
C8 -1.877 -1.225 -1.188 7 -5 -8
O9 -1.935 -0.146 -1.721 -4 8 -5
O10 -2.898 -2.103 -1.227 26 -18 19
H11 0.229 3.351 0.449 2621 -1983 2210
H12 0.656 2.576 2.169 -161 96 -83
H13 2.021 3.262 1.247 -112 100 -111
H14 -0.037 0.082 1.526 -6 -9 9
H15 -0.687 0.933 0.129 5 -1 -7
H16 0.719 -0.492 -1.367 -1 0 1
H17 2.303 -0.998 0.171 12 -6 0
H18 -0.393 -2.699 -0.913 -4 14 10
H19 -1.042 -2.055 0.574 5 -1 3
H20 -3.597 -1.684 -1.745 -24 18 -10

F/C=C/C=C/c1cccs1

atom x y z Fx Fy Fz
F1 -4.178 1.125 2.625 30 1 -13
C2 -2.872 0.974 2.364 3 14 73
C3 -2.447 0.539 1.179 -4 10 10
C4 -1.043 0.365 0.881 -258 -62 -200
C5 -0.595 -0.073 -0.308 -2376 -770 -2575
C6 0.790 -0.275 -0.674 -123 -69 -241
C7 1.255 -0.721 -1.889 -24 -2 22
C8 2.669 -0.819 -1.947 29 1 -19
C9 3.262 -0.445 -0.776 10 -4 1
S10 2.108 0.026 0.400 -16 11 33
H11 -2.244 1.237 3.203 -23 -5 -19
H12 -3.179 0.308 0.416 19 -7 -12
H13 -0.335 0.603 1.669 45 -12 -33
H14 -1.457 -0.354 -1.243 2706 879 2937
H15 0.593 -0.968 -2.705 -2 6 14
H16 3.220 -1.149 -2.813 -9 4 13
H17 4.312 -0.421 -0.540 -7 4 8

Fc1ccc([SiH2]CCc2ccccc2)cc1

atom x y z Fx Fy Fz
F1 0.099 -4.190 1.641 -4 46 11
C2 0.577 -2.999 1.238 -17 -334 -64
C3 1.294 -2.936 0.056 641 -3117 -2089
C4 1.780 -1.701 -0.352 60 -149 -156
C5 1.556 -0.539 0.399 -35 -42 60
Si6 2.154 1.113 -0.222 15 10 -25
C7 1.272 1.621 -1.802 -1 -1 7
C8 -0.111 2.261 -1.593 27 16 14
C9 -1.035 1.416 -0.756 -19 -43 -4
C10 -1.482 1.860 0.487 9 20 4
C11 -2.311 1.067 1.276 -9 -18 -10
C12 -2.701 -0.189 0.830 -18 13 46
C13 -2.263 -0.645 -0.411 11 0 -33
C14 -1.441 0.153 -1.195 7 11 -12
C15 0.831 -0.659 1.589 1 21 12
C16 0.337 -1.887 2.019 28 75 -24
H17 1.496 -4.017 -0.632 -681 3509 2279
H18 2.343 -1.648 -1.276 -2 11 7
H19 3.603 1.028 -0.511 -9 -7 1
H20 1.933 2.124 0.836 -4 2 2
H21 1.177 0.727 -2.426 4 -4 -6
H22 1.913 2.310 -2.358 -6 2 6
H23 -0.571 2.455 -2.564 -9 -1 -7
H24 0.014 3.229 -1.104 -2 -1 -9
H25 -1.176 2.837 0.840 -2 1 7
H26 -2.650 1.432 2.236 1 -4 -1
H27 -3.341 -0.810 1.441 9 6 -11
H28 -2.562 -1.621 -0.765 3 2 4
H29 -1.104 -0.211 -2.158 -3 4 13
H30 0.634 0.220 2.189 0 -7 -9
H31 -0.231 -1.983 2.933 6 -15 -13

C=C[C@@H](OC/C=C/C#CC)[N+](=O)[O-]

atom x y z Fx Fy Fz
C1 -0.258 -0.834 3.810 -1442 -287 2157
C2 -0.610 -1.508 2.719 -71 3 129
C3 0.138 -1.408 1.428 24 0 17
O4 1.264 -0.649 1.550 -2 2 8
C5 1.843 -0.245 0.300 9 15 19
C6 0.985 0.751 -0.404 6 -22 1
C7 0.472 0.528 -1.621 -20 49 -4
C8 -0.346 1.460 -2.323 3 -16 -5
C9 -1.046 2.226 -2.943 28 -31 22
C10 -1.893 3.150 -3.688 -24 29 -25
N11 0.499 -2.859 1.014 11 35 13
O12 -0.450 -3.549 0.679 -19 -22 -14
O13 1.662 -3.205 1.051 1 -8 -2
H14 0.602 -0.182 3.808 -9 29 93
H15 -0.889 -0.938 4.811 1509 248 -2385
H16 -1.467 -2.166 2.703 2 -5 -9
H17 -0.512 -1.093 0.608 -10 3 -2
H18 2.802 0.186 0.580 3 4 -4
H19 2.031 -1.119 -0.325 1 -9 -12
H20 0.775 1.679 0.113 -3 7 0
H21 0.687 -0.409 -2.123 -1 -15 -9
H22 -1.940 4.117 -3.191 4 -12 0
H23 -1.504 3.300 -4.693 -3 -1 10
H24 -2.905 2.758 -3.771 8 5 1

CC(C)(C)/C=C/C=C/C=C\[N+](=O)[O-]

atom x y z Fx Fy Fz
C1 2.545 -0.411 1.390 15 21 15
C2 2.542 0.017 -0.072 -19 1 -4
C3 3.274 1.355 -0.216 20 20 4
C4 3.263 -1.040 -0.915 9 -10 -17
C5 1.151 0.181 -0.618 15 -5 21
C6 -0.004 0.006 0.043 -14 1 -2
C7 -1.293 0.182 -0.586 8 6 -27
C8 -2.470 0.013 0.055 -31 -7 41
C9 -3.714 0.194 -0.649 36 -22 55
C10 -4.985 0.062 -0.235 3058 -569 2342
N11 -5.395 -0.313 1.098 169 -7 61
O12 -4.553 -0.491 1.971 -46 -1 -17
O13 -6.604 -0.432 1.266 -45 7 -19
H14 2.051 0.328 2.022 5 -9 -8
H15 3.573 -0.516 1.739 -12 -3 -2
H16 2.044 -1.369 1.524 -1 -5 2
H17 3.276 1.690 -1.255 -5 -5 9
H18 2.797 2.126 0.390 5 -11 -14
H19 4.311 1.254 0.108 -15 1 1
H20 4.295 -1.149 -0.580 -5 4 3
H21 2.769 -2.007 -0.830 1 -2 3
H22 3.278 -0.756 -1.968 -3 3 3
H23 1.100 0.471 -1.665 1 1 -15
H24 -0.005 -0.281 1.088 4 -1 -1
H25 -1.297 0.460 -1.636 6 0 18
H26 -2.494 -0.261 1.099 6 5 -41
H27 -3.622 0.476 -1.693 -3 8 -19
H28 -5.769 0.203 -0.823 -3160 579 -2395

CC(=O)N/C=C\C(=O)CC1CC1

atom x y z Fx Fy Fz
C1 -0.797 -3.337 -2.946 -151 1974 -2968
C2 0.378 -2.399 -2.970 2 30 -76
O3 1.304 -2.493 -3.744 12 14 9
N4 0.321 -1.408 -2.005 -25 -38 -3
C5 1.309 -0.479 -1.852 51 25 -7
C6 1.287 0.494 -0.913 -3 21 17
C7 0.193 0.647 0.042 27 8 -7
O8 -0.783 -0.098 0.052 -30 -16 1
C9 0.303 1.794 1.024 -2 3 -19
C10 -0.773 1.788 2.067 3 21 -1
C11 -0.545 1.029 3.339 -45 -7 19
C12 -0.553 2.535 3.350 34 -16 -8
H13 -0.749 -3.988 -3.812 1 47 -46
H14 -1.735 -2.783 -2.949 28 25 -66
H15 -0.769 -3.889 -2.111 109 -2084 3140
H16 -0.458 -1.332 -1.359 7 0 -7
H17 2.127 -0.583 -2.552 -24 -5 15
H18 2.115 1.185 -0.869 -8 -6 2
H19 1.291 1.752 1.493 14 5 -2
H20 0.291 2.722 0.441 -4 -13 6
H21 -1.781 1.772 1.680 -10 -2 2
H22 -1.384 0.513 3.780 20 7 -6
H23 0.407 0.532 3.456 6 -4 2
H24 0.393 3.040 3.480 3 3 -1
H25 -1.397 3.033 3.801 -13 6 2